Acidities (calculated, isolated molecules, 298.15 K, ±0.5 kcal/mol)

**NCN1CCC([N+](=O)[O-])CC1**

ion formed: atom, deprotonation enthalpy (kcal/mol)
NCN1CC[C-]([N+](=O)[O-])CC1: C, 354.0
[NH-]CN1CCC([N+](=O)[O-])CC1: N, 381.2

**NCN1CCC(c2ccccc2)CC1**

[NH-]CN1CCC(c2ccccc2)CC1: N, 388.4

**NCN1CCCCC1**

[NH-]CN1CCCCC1: N, 390.7

**NN1CCC(Br)CC1**

[NH-]N1CCC(Br)CC1: N, 384.8

**NN1CCC(C(=O)O)CC1**

NN1CCC(C(=O)[O-])CC1: O, 341.5
NN1CC[C-](C(=O)O)CC1: C, 365.4

**NN1CCC(C2CC2)CC1**

[NH-]N1CCC(C2CC2)CC1: N, 391.4

**NN1CCC(C=O)CC1**

NN1CC[C-](C=O)CC1: C, 360.3
[NH-]N1CCC(C=O)CC1: N, 385.7

**NN1CCC(F)CC1**

[NH-]N1CCC(F)CC1: N, 387.1

**NN1CCC(O)CC1**

NN1CCC([O-])CC1: O, 370.9
[NH-]N1CCC(O)CC1: N, 388.0

**NN1CCC(S)CC1**

NN1CCC([S-])CC1: S, 349.0
[NH-]N1CCC(S)CC1: N, 386.0

**NN1CCC([N+](=O)[O-])CC1**

NN1CC[C-]([N+](=O)[O-])CC1: C, 354.1
[NH-]N1CCC([N+](=O)[O-])CC1: N, 381.3

**NN1CCC(c2ccccc2)CC1**

[NH-]N1CCC(c2ccccc2)CC1: N, 389.4